Isomers, calculated (gas phase, 298.15 K):

**C8H10O4S (±0.6 kcal/mol)**

isomer,relative enthalpy (kcal/mol)
C#CC[C@H](O)/C=C/C(=O)S(C)(=O)=O,45.9
CS(=O)(=O)Cc1cccc(OO)c1,43.8
CC#CC(=O)CCC(=O)S(C)(=O)=O,30.5
CS(=O)(=O)c1cc(C2CC2)c(O)o1,24.5
CC#CCC(=O)OC(=O)C[S@](C)=O,24.0
CS(=O)(=O)CC(=O)Cc1ccco1,0.0

**C12H14BNO3 (±0.7 kcal/mol)**

isomer,relative enthalpy (kcal/mol)
CCc1ccc2c(B(O)O)nc(OC)cc2c1,4.5
CCOc1ncc2ccc(C)cc2c1B(O)O,0.0

**C18H28N4O2 (±1 kcal/mol)**

isomer,relative enthalpy (kcal/mol)
c1cnc(C[C@H]2CC[C@]34OCOCC[C@@H]3CCNCC[C@@H]4C2)nn1,42.7
CCO[C@H]1NCCC[C@@]1(CCc1nnccc1CO)[C@H](C)CC#N,34.3
C[C@]1(/N=C/[C@H]2C[C@H](NN)Cc3cc[nH]c32)OCO[C@@H]2CCC[C@@]21C,31.3
Nc1nc(OC[C@H]2CCCN2)c(/N=C/[C@@H]2CC[C@@H]3CCCC[C@H]32)o1,13.1
CN(C)[C@H]1C[C@H]2CCCOCC[C@@H]2[C@@H](C(=O)Nc2cncnc2)C1,8.3
CN[C@H]1CC[C@@H]2[C@H]1C[C@@H]1[C@H]2[C@@H](NC)CC[C@H]1C(=O)Nc1ncco1,0.0

**C12H12OS (±0.2 kcal/mol)**

isomer,relative enthalpy (kcal/mol)
c1csc([C@@H]2C=C[C@@H]([C@H]3CO3)C=C2)c1,0.1
c1csc([C@@H]2C=C[C@H]([C@H]3CO3)C=C2)c1,0.0

**C17H20F2O3 (±0.3 kcal/mol)**

isomer,relative enthalpy (kcal/mol)
C[C@H]1CCCc2cccc(OC(=O)[C@H]3C[C@@H](C(F)F)CO3)c21,0.7
C[C@H]1CCCc2cccc(OC(=O)[C@H]3C[C@H](C(F)F)CO3)c21,0.2
C[C@H]1CCCc2cccc(OC(=O)[C@@H]3C[C@@H](C(F)F)CO3)c21,0.1
C[C@H]1CCCc2cccc(OC(=O)[C@@H]3C[C@H](C(F)F)CO3)c21,0.0

**C8H16OSi (±0.2 kcal/mol)**

isomer,relative enthalpy (kcal/mol)
COC[C@H]1CCC=C[C@@H]1[SiH3],0.8
COC[C@H]1CCC=C[C@H]1[SiH3],0.0

**C14H13NO2S (±0.3 kcal/mol)**

isomer,relative enthalpy (kcal/mol)
N#Cc1ccc([C@H](O)[C@@H](O)Cc2cccs2)cc1,0.9
N#Cc1ccc([C@H](O)[C@H](O)Cc2cccs2)cc1,0.0

**C10H16N8O5 (±1 kcal/mol)**

isomer,relative enthalpy (kcal/mol)
C#CNCON[C@H]1CC[C@](COc2nnn[nH]2)(NO)N1C(=O)O,137.3
CC(=O)NCC(=O)Nc1noc([C@](NN)(NC(C)=O)C(N)=O)n1,0.0